Vibrations (calculated, gas phase, harmonic):

CP(C)[C@H]1C[C@H](O)C[C@H]1C(C)(C)C, C11H23OP:

Harmonic vibrations (cm^-1): 35, 68, 84, 121, 155, 178, 200, 213, 224, 231, 245, 249, 264, 286, 294, 306, 319, 347, 358, 382, 429, 451, 478, 551, 586, 636, 694, 710, 725, 799, 826, 853, 860, 894, 911, 934, 942, 948, 953, 959, 963, 998, 1019, 1041, 1057, 1070, 1078, 1130, 1164, 1208, 1215, 1236, 1253, 1271, 1288, 1290, 1304, 1315, 1324, 1337, 1355, 1374, 1391, 1398, 1402, 1420, 1429, 1466, 1469, 1475, 1479, 1487, 1491, 1493, 1496, 1497, 1513, 1516, 1527, 2983, 3020, 3023, 3024, 3026, 3028, 3029, 3036, 3056, 3065, 3091, 3094, 3101, 3102, 3106, 3109, 3111, 3111, 3116, 3117, 3122, 3127, 3834
Zero-point energy: 8.826 eV
Entropy at 298.15 K (vibrations below 60 cm^-1 counted as 60): 517.4 J/(mol K)
Rotational constants (GHz): 0.763, 0.631, 0.436

CP(C)[C@H]1C[C@@H](O)C[C@H]1C(C)(C)C, C11H23OP:

Harmonic vibrations (cm^-1): 52, 80, 106, 128, 140, 192, 203, 210, 224, 232, 252, 268, 278, 295, 301, 309, 330, 371, 388, 422, 449, 459, 480, 545, 577, 656, 702, 722, 764, 783, 831, 840, 850, 883, 911, 936, 946, 950, 958, 966, 971, 983, 1026, 1031, 1042, 1062, 1083, 1130, 1155, 1180, 1200, 1224, 1253, 1264, 1288, 1304, 1317, 1325, 1327, 1336, 1339, 1364, 1394, 1400, 1406, 1433, 1445, 1465, 1473, 1475, 1485, 1486, 1492, 1494, 1497, 1504, 1512, 1514, 1527, 2972, 3024, 3024, 3025, 3028, 3029, 3039, 3041, 3060, 3091, 3093, 3099, 3104, 3109, 3110, 3111, 3115, 3130, 3131, 3139, 3140, 3150, 3738
Zero-point energy: 8.846 eV
Entropy at 298.15 K (vibrations below 60 cm^-1 counted as 60): 509.6 J/(mol K)
Rotational constants (GHz): 0.886, 0.614, 0.443

CC(=O)NCc1ccccc1N(C)C, C11H16N2O:

Harmonic vibrations (cm^-1): 20, 42, 55, 71, 81, 117, 168, 180, 233, 288, 296, 306, 332, 354, 391, 433, 485, 496, 538, 567, 572, 619, 620, 667, 730, 758, 784, 841, 863, 895, 961, 970, 997, 998, 1032, 1059, 1068, 1070, 1117, 1122, 1129, 1177, 1180, 1191, 1219, 1230, 1246, 1290, 1312, 1332, 1346, 1388, 1406, 1442, 1467, 1480, 1483, 1490, 1491, 1494, 1502, 1512, 1530, 1535, 1542, 1630, 1649, 1743, 2973, 2975, 3056, 3074, 3078, 3082, 3130, 3137, 3138, 3141, 3150, 3180, 3188, 3202, 3210, 3625
Zero-point energy: 7.004 eV
Entropy at 298.15 K (vibrations below 60 cm^-1 counted as 60): 501.8 J/(mol K)
Rotational constants (GHz): 0.884, 0.536, 0.407

N#C[C@H]1CS[C@H](/C=N/O)[C@]2(Cl)NNC[C@@]12CNc1cnoc1, C12H15ClN6O2S:

Harmonic vibrations (cm^-1): 33, 42, 50, 57, 63, 96, 124, 140, 157, 171, 190, 196, 214, 223, 250, 270, 290, 299, 313, 337, 372, 380, 393, 410, 416, 425, 433, 480, 519, 539, 578, 610, 660, 666, 703, 725, 737, 771, 792, 801, 823, 850, 877, 883, 905, 907, 915, 921, 934, 956, 971, 978, 987, 1022, 1028, 1051, 1067, 1116, 1131, 1141, 1158, 1170, 1177, 1189, 1207, 1219, 1237, 1246, 1282, 1290, 1290, 1296, 1315, 1325, 1348, 1351, 1376, 1392, 1418, 1432, 1443, 1476, 1479, 1506, 1512, 1524, 1534, 1665, 1689, 2291, 2996, 3050, 3058, 3080, 3085, 3103, 3136, 3144, 3159, 3247, 3261, 3490, 3506, 3530, 3835
Zero-point energy: 7.743 eV
Entropy at 298.15 K (vibrations below 60 cm^-1 counted as 60): 612.2 J/(mol K)
Rotational constants (GHz): 0.367, 0.191, 0.164

N#C[C@H]1CS[C@H](/C=N/O)[C@@]2(Cl)NNC[C@@]12CNc1cnoc1, C12H15ClN6O2S:

Harmonic vibrations (cm^-1): 12, 41, 51, 60, 73, 94, 116, 122, 152, 165, 175, 195, 210, 230, 247, 268, 271, 310, 329, 344, 353, 355, 410, 412, 421, 437, 448, 466, 515, 540, 583, 595, 618, 653, 660, 685, 717, 737, 741, 775, 777, 807, 828, 872, 881, 912, 920, 924, 929, 931, 944, 981, 1003, 1010, 1035, 1055, 1090, 1097, 1109, 1132, 1136, 1146, 1168, 1180, 1214, 1222, 1227, 1236, 1278, 1287, 1292, 1305, 1313, 1321, 1340, 1364, 1372, 1382, 1400, 1423, 1446, 1484, 1493, 1497, 1516, 1525, 1534, 1682, 1690, 2286, 3052, 3054, 3059, 3073, 3088, 3102, 3110, 3121, 3168, 3243, 3275, 3502, 3520, 3617, 3836
Zero-point energy: 7.712 eV
Entropy at 298.15 K (vibrations below 60 cm^-1 counted as 60): 615.4 J/(mol K)
Rotational constants (GHz): 0.321, 0.225, 0.184